# Enthalpies of homolysis (calculated, isolated molecules, 298.15 K, ±1.9 kJ/mol)

## COC(C)(OC)OC

bond	radicals formed	enthalpy of homolysis (kJ/mol)
C-O	methyl radical, [CH3] + COC(C)([O])OC	363.6
C-C	CO[C](OC)OC + methyl radical, [CH3]	369.3
C-O	methoxy radical, C[O] + CO[C](C)OC	382.3
C-H	[CH2]OC(C)(OC)OC + hydrogen atom, [H]	404.2
C-H	[CH2]C(OC)(OC)OC + hydrogen atom, [H]	432.0

## CCC=NCN(C)C

bond	radicals formed	enthalpy of homolysis (kJ/mol)
C-N	CCC=[N] + [CH2]N(C)C	288.0
C-N	[CH2]N=CCC + C[N]C	294.4
C-H	CCC=N[CH]N(C)C + hydrogen atom, [H]	328.5
C-C	methyl radical, [CH3] + [CH2]C=NCN(C)C	331.0
C-N	CCC=NC[N]C + methyl radical, [CH3]	338.1
C-H	C[CH]C=NCN(C)C + hydrogen atom, [H]	365.0
C-C	ethyl radical, [CH2]C + [CH]=NCN(C)C	374.3
C-H	[CH2]N(C)CN=CCC + hydrogen atom, [H]	390.6
C-H	CC[C]=NCN(C)C + hydrogen atom, [H]	402.6
C-H	[CH2]CC=NCN(C)C + hydrogen atom, [H]	425.9